Conformers, computed (gas phase, atoms numbered as in the SMILES, hydrogens last, machine-learned potential, ±0.4 kJ/mol):

**C=CC/C=N\OC(=O)CCC=C**

conformer  shape                                                                                        energy above the lowest (kJ/mol)
1          C1-C2-C3-C4 117°; C2-C3-C4-N5 81°; C4-N5-O6-C7 178°; N5-O6-C7-O8 179°; O6-C7-C9-C10 -179°    0.0
2          C1-C2-C3-C4 -119°; C2-C3-C4-N5 -83°; C4-N5-O6-C7 -172°; N5-O6-C7-O8 5°; O6-C7-C9-C10 -166°   1.5
3          C1-C2-C3-C4 -113°; C2-C3-C4-N5 96°; C4-N5-O6-C7 -178°; N5-O6-C7-O8 180°; O6-C7-C9-C10 -176°  2.2
4          C1-C2-C3-C4 119°; C2-C3-C4-N5 82°; C4-N5-O6-C7 174°; N5-O6-C7-O8 -2°; O6-C7-C9-C10 178°      2.7
5          C1-C2-C3-C4 -118°; C2-C3-C4-N5 -88°; C4-N5-O6-C7 -175°; N5-O6-C7-O8 1°; O6-C7-C9-C10 178°    2.9

**C=CC/C=N/OC(=O)CCc1ccccc1**

conformer  shape                                                                                       energy above the lowest (kJ/mol)
1          C1-C2-C3-C4 115°; C2-C3-C4-N5 114°; C4-N5-O6-C7 136°; N5-O6-C7-O8 0°; O6-C7-C9-C10 101°     0.0
2          C1-C2-C3-C4 117°; C2-C3-C4-N5 114°; C4-N5-O6-C7 -159°; N5-O6-C7-O8 -179°; O6-C7-C9-C10 95°  1.5
3          C1-C2-C3-C4 116°; C2-C3-C4-N5 117°; C4-N5-O6-C7 -178°; N5-O6-C7-O8 3°; O6-C7-C9-C10 -170°   3.2
4          C1-C2-C3-C4 -15°; C2-C3-C4-N5 116°; C4-N5-O6-C7 176°; N5-O6-C7-O8 176°; O6-C7-C9-C10 -168°  3.9
5          C1-C2-C3-C4 13°; C2-C3-C4-N5 -119°; C4-N5-O6-C7 180°; N5-O6-C7-O8 0°; O6-C7-C9-C10 179°     4.3

**C=CC/C=N\OC(=O)CCc1ccccc1**

conformer  shape                                                                                         energy above the lowest (kJ/mol)
1          C1-C2-C3-C4 118°; C2-C3-C4-N5 77°; C4-N5-O6-C7 -164°; N5-O6-C7-O8 2°; O6-C7-C9-C10 -117°      0.0
2          C1-C2-C3-C4 118°; C2-C3-C4-N5 85°; C4-N5-O6-C7 151°; N5-O6-C7-O8 -3°; O6-C7-C9-C10 105°       2.4
3          C1-C2-C3-C4 -11°; C2-C3-C4-N5 88°; C4-N5-O6-C7 149°; N5-O6-C7-O8 -5°; O6-C7-C9-C10 106°       3.0
4          C1-C2-C3-C4 117°; C2-C3-C4-N5 81°; C4-N5-O6-C7 179°; N5-O6-C7-O8 -176°; O6-C7-C9-C10 172°     6.8
5          C1-C2-C3-C4 118°; C2-C3-C4-N5 -109°; C4-N5-O6-C7 180°; N5-O6-C7-O8 -180°; O6-C7-C9-C10 -179°  9.8

**C=CC/C=N\OC(=O)COC(F)(F)F**

conformer  shape                                                                                        energy above the lowest (kJ/mol)
1          C1-C2-C3-C4 115°; C2-C3-C4-N5 83°; C4-N5-O6-C7 179°; N5-O6-C7-O8 180°; O6-C7-C9-O10 -178°    0.0
2          C1-C2-C3-C4 115°; C2-C3-C4-N5 82°; C4-N5-O6-C7 178°; N5-O6-C7-O8 179°; O6-C7-C9-O10 179°     0.0
3          C1-C2-C3-C4 12°; C2-C3-C4-N5 -98°; C4-N5-O6-C7 -178°; N5-O6-C7-O8 -179°; O6-C7-C9-O10 -179°  1.9
4          C1-C2-C3-C4 111°; C2-C3-C4-N5 -94°; C4-N5-O6-C7 -179°; N5-O6-C7-O8 180°; O6-C7-C9-O10 -179°  2.3